Electron affinities of radicals (computed, gas phase, 298.15 K, from a machine-learned potential, ±0.5 kcal/mol)

radical: anion | electron affinity (kcal/mol)
- [C]#CC1CCC1CO: [C-]#CC1CCC1CO | 76.1
- C#CC1CCC1C[O]: C#CC1CCC1C[O-] | 48.6
- [C]#CC1CCC1F: [C-]#CC1CCC1F | 71.2
- [C]#CC1CCC1SC: [C-]#CC1CCC1SC | 72.3
- [C]#CC1CCC1[Si](C)(C)C: [C-]#CC1CCC1[Si](C)(C)C | 72.0
- [C]#CCC1CCC1C(=C)C: [C-]#CCC1CCC1C(=C)C | 70.5
- [C]#CCC1CCC1SC: [C-]#CCC1CCC1SC | 71.0
- C=C(C)C1CCC1[CH]C(=O)O: C=C(C)C1CCC1[CH-]C(=O)O | 45.3
- C=C(C)C1CCC1CC([O])=O: C=C(C)C1CCC1CC(=O)[O-] | 81.6
- C=CC1CCC1[N]C(C)=O: C=CC1CCC1[N-]C(C)=O | 63.8
- [CH2]C(=O)NC1CCC1C=C: C=CC1CCC1NC([CH2-])=O | 37.6